Enthalpies of isomers (computed, isolated molecules, 298.15 K)

C5H4BrNO2 (±0.19 kcal/mol):

| isomer | relative enthalpy (kcal/mol) |
| --- | --- |
| C#C/C=N\OC(=O)CBr | 0.0 |
| C#C/C=N/OC(=O)CBr | 0.1 |

C12H23NS (±0.6 kcal/mol):

| isomer | relative enthalpy (kcal/mol) |
| --- | --- |
| CC[C@@H]1CCC[C@@H]2S[C@H](N)CC[C@H]2C1 | 0.0 |
| CC(C)(C)[C@@H]1CCN[C@@H]2SCCC[C@@H]21 | 0.9 |
| C1CC[C@@H](CC[C@H]2CCCNC2)SC1 | 3.2 |
| C1CCN[C@@H]2CCCCSC[C@@H]2CC1 | 19.7 |